## Geometry and vibrations, computed (gas phase, Å, at the energy minimum)

### O=NOCCl, CH2ClNO2

7
CH2ClNO2
H -1.0581 -0.8642 -1.1180
O 0.6886 -0.2786 -0.3211
O 2.2873 0.0676 1.0911
N 1.1305 0.1059 1.0212
C -0.7009 -0.1613 -0.3762
Cl -1.2031 1.4676 -0.8961
H -1.1443 -0.3370 0.5992

Harmonic vibrations (cm^-1): 83, 180, 336, 379, 547, 742, 778, 1003, 1112, 1285, 1356, 1485, 1756, 3104, 3189
Zero-point energy: 104 kJ/mol
Entropy at 298.15 K (vibrations below 60 cm^-1 counted as 60): 316.2 J/(mol K)
Rotational constants (GHz): 13.607, 1.949, 1.808

### O=NOCF, CH2FNO2

7
CH2FNO2
C 0.3506 -0.1284 0.7413
N -0.5728 0.5769 -1.2569
O -0.5579 -0.4852 -0.2481
F 1.5996 -0.5788 0.4090
O -1.2587 0.2839 -2.1444
H 0.0393 -0.6223 1.6561
H 0.3999 0.9539 0.8430

Harmonic vibrations (cm^-1): 109, 194, 354, 458, 604, 783, 1081, 1116, 1188, 1313, 1445, 1517, 1758, 3085, 3166
Zero-point energy: 109 kJ/mol
Entropy at 298.15 K (vibrations below 60 cm^-1 counted as 60): 303.4 J/(mol K)
Rotational constants (GHz): 18.982, 2.866, 2.705

### O=NOCOC(F)(F)F, C2H2F3NO3

11
C2H2F3NO3
F -1.3112 -1.3982 -2.0011
F -0.9971 0.7296 -2.1265
O 1.1079 0.2142 0.9455
C -0.1469 0.6672 0.5305
F 0.6688 -0.5745 -1.7933
O -0.8541 -0.3373 -0.1809
O 1.9553 -0.9019 2.5930
H -0.7699 0.8990 1.3887
C -0.6182 -0.3933 -1.5062
N 0.9489 -0.4440 2.2462
H 0.0164 1.5392 -0.0958

Harmonic vibrations (cm^-1): 34, 55, 110, 182, 223, 341, 380, 442, 502, 571, 610, 657, 682, 780, 863, 1093, 1096, 1162, 1210, 1267, 1319, 1350, 1448, 1513, 1760, 3103, 3174
Zero-point energy: 155 kJ/mol
Entropy at 298.15 K (vibrations below 60 cm^-1 counted as 60): 387.0 J/(mol K)
Rotational constants (GHz): 3.972, 0.833, 0.807